**Conformers, calculated (gas phase, atoms numbered as in the SMILES, hydrogens last, ±0.1 kcal/mol)**

C[C@H]1C[C@@H](S(C)(=O)=O)C(=O)O1

| conformer | shape | energy above the lowest (kcal/mol) |
| --- | --- | --- |
| 1 | C3-C4-S5-C6 -180° | 0.00 |
| 2 | C3-C4-S5-C6 179° | 0.22 |
| 3 | C3-C4-S5-C6 82° | 3.11 |
| 4 | C3-C4-S5-C6 -59° | 5.61 |
| 5 | C3-C4-S5-C6 -68° | 5.70 |

COc1ccc([C@](O)(C#N)CCCl)cc1

| conformer | shape | energy above the lowest (kcal/mol) |
| --- | --- | --- |
| 1 | C1-O2-C3-C4 1°; C5-C6-C7-O8 140°; C6-C7-O8-H21 -52°; C6-C7-C11-C12 -179°; C7-C11-C12-Cl13 179° | 0.00 |
| 2 | C1-O2-C3-C4 0°; C5-C6-C7-O8 -48°; C6-C7-O8-H21 -51°; C6-C7-C11-C12 60°; C7-C11-C12-Cl13 -180° | 0.55 |
| 3 | C1-O2-C3-C4 1°; C5-C6-C7-O8 155°; C6-C7-O8-H21 166°; C6-C7-C11-C12 167°; C7-C11-C12-Cl13 66° | 0.56 |
| 4 | C1-O2-C3-C4 1°; C5-C6-C7-O8 159°; C6-C7-O8-H21 -58°; C6-C7-C11-C12 -61°; C7-C11-C12-Cl13 -179° | 0.95 |
| 5 | C1-O2-C3-C4 -180°; C5-C6-C7-O8 139°; C6-C7-O8-H21 175°; C6-C7-C11-C12 61°; C7-C11-C12-Cl13 180° | 1.83 |

O=C(CC(F)(F)c1ncccn1)c1cccnn1

| conformer | shape | energy above the lowest (kcal/mol) |
| --- | --- | --- |
| 1 | O1-C2-C3-C4 -3°; C2-C3-C4-F5 -67°; C3-C4-C7-N8 -155°; O1-C2-C13-C14 0° | 0.00 |
| 2 | O1-C2-C3-C4 -99°; C2-C3-C4-F5 53°; C3-C4-C7-N8 -82°; O1-C2-C13-C14 14° | 0.38 |
| 3 | O1-C2-C3-C4 -96°; C2-C3-C4-F5 173°; C3-C4-C7-N8 -89°; O1-C2-C13-C14 9° | 0.39 |
| 4 | O1-C2-C3-C4 -68°; C2-C3-C4-F5 -60°; C3-C4-C7-N8 59°; O1-C2-C13-C14 6° | 1.26 |
| 5 | O1-C2-C3-C4 -90°; C2-C3-C4-F5 -55°; C3-C4-C7-N8 171°; O1-C2-C13-C14 12° | 2.20 |

C=Cc1ncc2ccccc2c1Br

| conformer | shape | energy above the lowest (kcal/mol) |
| --- | --- | --- |
| 1 | C1-C2-C3-N4 0° | 0.00 |
| 2 | C1-C2-C3-N4 -143° | 3.89 |

NS(=O)(=O)[C@]1(S)C[C@H](Cl)C[C@H](OC(F)(F)F)C1

| conformer | shape | energy above the lowest (kcal/mol) |
| --- | --- | --- |
| 1 | H18-N1-S2-O3 -117°; N1-S2-C5-S6 61°; S2-C5-S6-H20 65°; C10-C11-O12-C13 135°; C11-O12-C13-F14 177°; S2 on C5 equatorial; S6 on C5 axial; Cl9 on C8 equatorial; O12 on C11 equatorial | 0.00 |
| 2 | H18-N1-S2-O3 -147°; N1-S2-C5-S6 -60°; S2-C5-S6-H20 -65°; C10-C11-O12-C13 136°; C11-O12-C13-F14 58°; S2 on C5 equatorial; S6 on C5 axial; Cl9 on C8 equatorial; O12 on C11 equatorial | 0.05 |
| 3 | H18-N1-S2-O3 -117°; N1-S2-C5-S6 60°; S2-C5-S6-H20 65°; C10-C11-O12-C13 108°; C11-O12-C13-F14 -58°; S2 on C5 equatorial; S6 on C5 axial; Cl9 on C8 equatorial; O12 on C11 equatorial | 0.06 |
| 4 | H18-N1-S2-O3 -14°; N1-S2-C5-S6 -60°; S2-C5-S6-H20 -65°; C10-C11-O12-C13 109°; C11-O12-C13-F14 62°; S2 on C5 equatorial; S6 on C5 axial; Cl9 on C8 equatorial; O12 on C11 equatorial | 0.10 |

NS(=O)(=O)[C@]1(S)C[C@@H](Cl)C[C@H](OC(F)(F)F)C1

| conformer | shape | energy above the lowest (kcal/mol) |
| --- | --- | --- |
| 1 | H18-N1-S2-O3 -20°; N1-S2-C5-S6 -57°; S2-C5-S6-H20 -77°; C10-C11-O12-C13 106°; C11-O12-C13-F14 -58°; S2 on C5 equatorial; S6 on C5 axial; Cl9 on C8 axial; O12 on C11 equatorial | 0.00 |
| 2 | H18-N1-S2-O3 173°; N1-S2-C5-S6 -55°; S2-C5-S6-H20 -69°; C10-C11-O12-C13 109°; C11-O12-C13-F14 -178°; S2 on C5 equatorial; S6 on C5 axial; Cl9 on C8 axial; O12 on C11 equatorial | 0.10 |
| 3 | H18-N1-S2-O3 -11°; N1-S2-C5-S6 -57°; S2-C5-S6-H20 67°; C10-C11-O12-C13 137°; C11-O12-C13-F14 57°; S2 on C5 equatorial; S6 on C5 axial; Cl9 on C8 axial; O12 on C11 equatorial | 0.56 |
| 4 | H18-N1-S2-O3 -10°; N1-S2-C5-S6 -57°; S2-C5-S6-H20 65°; C10-C11-O12-C13 112°; C11-O12-C13-F14 63°; S2 on C5 equatorial; S6 on C5 axial; Cl9 on C8 axial; O12 on C11 equatorial | 0.68 |
| 5 | H18-N1-S2-O3 22°; N1-S2-C5-S6 60°; S2-C5-S6-H20 -108°; C10-C11-O12-C13 132°; C11-O12-C13-F14 177°; S2 on C5 equatorial; S6 on C5 axial; Cl9 on C8 axial; O12 on C11 equatorial | 0.85 |